A relaxed molecule, calculated positions (Å). Atoms in no particular order

24
C7H13NO2Si
C -2.18 0.82 2.29
C 2.87 0.08 -1.97
C 0.77 -0.68 -1.66
C -0.15 1.41 1.14
H -2.81 0.99 1.40
H 0.27 -1.16 1.22
H 2.08 2.05 -2.66
N -0.83 0.41 1.94
C -0.78 -0.89 1.37
Si -0.79 -1.58 -1.24
C 1.97 1.05 -2.29
H -2.65 0.05 2.90
H -1.25 -1.60 2.05
H -0.36 -2.98 -1.05
C 2.08 -1.04 -1.56
H -0.68 1.62 0.20
H 0.85 1.07 0.90
H 3.94 0.16 -2.01
O 0.70 0.62 -2.12
H -1.79 -1.46 -2.30
H -0.08 2.33 1.71
H 2.44 -2.00 -1.23
H -2.14 1.74 2.86
O -1.49 -0.98 0.11

Bonds of each atom but hydrogen, with their lengths:
C1: H5 1.10, N8 1.45, H12 1.09, H23 1.08
C2: C11 1.36, C15 1.43, H18 1.07
C3: Si10 1.85, C15 1.36, O19 1.38
C4: N8 1.45, H16 1.10, H17 1.08, H21 1.08
N8: C1 1.45, C4 1.45, C9 1.42
C9: H6 1.09, N8 1.42, H13 1.09, O24 1.45
Si10: C3 1.85, H14 1.48, H20 1.46, O24 1.63
C11: C2 1.36, H7 1.07, O19 1.35
C15: C2 1.43, C3 1.36, H22 1.08
O19: C3 1.38, C11 1.35
O24: C9 1.45, Si10 1.63

Aromatic bonds: C2:C11, C2:C15, C3:C15, C3:O19, C11:O19

SMILES: CN(C)CO[SiH2]c1ccco1

Atoms in the order of the SMILES: C1, N8, C4, C9, O24, Si10, C3, C15, C2, C11, O19